Deprotonation enthalpies of O=C(OC1CNCOC1)N1CCCCC1, computed (isolated molecules, 298.15 K, machine-learned potential, ±3 kJ/mol)

ion formed: atom | deprotonation enthalpy (kJ/mol)
- O=C(OC1C[N-]COC1)N1CCCCC1: N | 1583